Computed conformers (isolated molecules, atoms numbered as in the SMILES, hydrogens last, ±0.4 kJ/mol)

**NN[C@@H]1CC[C@H](S(=O)(=O)N[C@@H]2CCSC2)C1**

| conformer | shape | energy above the lowest (kJ/mol) |
| --- | --- | --- |
| 1 | H17-N1-N2-C3 -156°; N1-N2-C3-C4 -175°; C5-C6-S7-O8 56°; C6-S7-N10-C11 -113°; S7-N10-C11-C12 -75° | 0.0 |
| 2 | H17-N1-N2-C3 30°; N1-N2-C3-C4 -172°; C5-C6-S7-O8 -46°; C6-S7-N10-C11 95°; S7-N10-C11-C12 -157° | 1.7 |
| 3 | H17-N1-N2-C3 153°; N1-N2-C3-C4 -71°; C5-C6-S7-O8 71°; C6-S7-N10-C11 111°; S7-N10-C11-C12 -156° | 4.8 |
| 4 | H17-N1-N2-C3 31°; N1-N2-C3-C4 -172°; C5-C6-S7-O8 -66°; C6-S7-N10-C11 -94°; S7-N10-C11-C12 -82° | 5.9 |
| 5 | H17-N1-N2-C3 94°; N1-N2-C3-C4 57°; C5-C6-S7-O8 64°; C6-S7-N10-C11 -94°; S7-N10-C11-C12 -83° | 5.9 |

**NN[C@@H]1CC[C@H](S(=O)(=O)N[C@H]2CCSC2)C1**

| conformer | shape | energy above the lowest (kJ/mol) |
| --- | --- | --- |
| 1 | H17-N1-N2-C3 -149°; N1-N2-C3-C4 -56°; C5-C6-S7-O8 66°; C6-S7-N10-C11 124°; S7-N10-C11-C12 71°; hydrogen bond N2-H···O9 2.22 Å | 0.0 |
| 2 | H17-N1-N2-C3 -157°; N1-N2-C3-C4 -176°; C5-C6-S7-O8 -174°; C6-S7-N10-C11 -107°; S7-N10-C11-C12 136° | 3.4 |
| 3 | H17-N1-N2-C3 35°; N1-N2-C3-C4 -59°; C5-C6-S7-O8 60°; C6-S7-N10-C11 -94°; S7-N10-C11-C12 156° | 5.3 |
| 4 | H17-N1-N2-C3 -86°; N1-N2-C3-C4 -172°; C5-C6-S7-O8 70°; C6-S7-N10-C11 -107°; S7-N10-C11-C12 76° | 9.1 |
| 5 | H17-N1-N2-C3 154°; N1-N2-C3-C4 -72°; C5-C6-S7-O8 -49°; C6-S7-N10-C11 101°; S7-N10-C11-C12 -174° | 9.5 |

**O[C@@H]1N[C@@H]1[C@@H]1CO1**

| conformer | shape | energy above the lowest (kJ/mol) |
| --- | --- | --- |
| 1 | H8-O1-C2-N3 47°; N3-C4-C5-C6 40°; hydrogen bond O1-H···O7 2.01 Å | 0.0 |
| 2 | H8-O1-C2-N3 -82°; N3-C4-C5-C6 62°; hydrogen bond N3-H···O7 2.23 Å | 8.4 |
| 3 | H8-O1-C2-N3 -89°; N3-C4-C5-C6 163° | 9.7 |
| 4 | H8-O1-C2-N3 103°; N3-C4-C5-C6 -26°; hydrogen bond O1-H···O7 1.92 Å | 11.6 |

**O[C@@H]1N[C@@H]1[C@H]1CO1**

| conformer | shape | energy above the lowest (kJ/mol) |
| --- | --- | --- |
| 1 | H8-O1-C2-N3 48°; N3-C4-C5-C6 -125°; hydrogen bond O1-H···O7 1.93 Å | 0.0 |
| 2 | H8-O1-C2-N3 55°; N3-C4-C5-C6 -125°; hydrogen bond O1-H···O7 1.87 Å | 5.7 |
| 3 | H8-O1-C2-N3 154°; N3-C4-C5-C6 118° | 14.5 |

**O[C@@H]1N[C@H]1[C@@H]1CO1**

| conformer | shape | energy above the lowest (kJ/mol) |
| --- | --- | --- |
| 1 | H8-O1-C2-N3 5°; N3-C4-C5-C6 117° | 0.0 |
| 2 | H8-O1-C2-N3 -89°; N3-C4-C5-C6 -119° | 8.3 |
| 3 | H8-O1-C2-N3 152°; N3-C4-C5-C6 -120° | 9.5 |
| 4 | H8-O1-C2-N3 147°; N3-C4-C5-C6 -115° | 14.7 |

**N[C@@H](O)COc1ccccc1**

| conformer | shape | energy above the lowest (kJ/mol) |
| --- | --- | --- |
| 1 | H12-N1-C2-O3 66°; N1-C2-O3-H15 167°; N1-C2-C4-O5 -177°; C2-C4-O5-C6 174°; C4-O5-C6-C7 3° | 0.0 |
| 2 | H12-N1-C2-O3 51°; N1-C2-O3-H15 73°; N1-C2-C4-O5 -65°; C2-C4-O5-C6 -180°; C4-O5-C6-C7 1° | 0.5 |
| 3 | H12-N1-C2-O3 -72°; N1-C2-O3-H15 -42°; N1-C2-C4-O5 62°; C2-C4-O5-C6 -179°; C4-O5-C6-C7 0° | 5.5 |
| 4 | H12-N1-C2-O3 -64°; N1-C2-O3-H15 74°; N1-C2-C4-O5 -67°; C2-C4-O5-C6 113°; C4-O5-C6-C7 -28° | 7.7 |
| 5 | H12-N1-C2-O3 79°; N1-C2-O3-H15 37°; N1-C2-C4-O5 62°; C2-C4-O5-C6 82°; C4-O5-C6-C7 179° | 8.7 |